**Calculated electron affinities of radicals (isolated molecules, 298.15 K, ±0.5 kcal/mol)**

radical: anion, electron affinity (kcal/mol)
[CH2]S(=O)C(=CC=C)C(=O)Oc1ccccc1: C=CC=C(C(=O)Oc1ccccc1)S([CH2-])=O, 52.4
[O]N=Cc1nnc(O)o1: [O-]N=Cc1nnc(O)o1, 55.8
[NH]C(=O)c1cc(N)nc(F)n1: [NH-]C(=O)c1cc(N)nc(F)n1, 75.4
[NH]c1cc(C(N)=O)nc(F)n1: [NH-]c1cc(C(N)=O)nc(F)n1, 77.0
[O]c1nnc(C=NO)o1: [O-]c1nnc(C=NO)o1, 82.9